Calculated bond strengths (isolated molecules, 298.15 K, some bonds left out, from a machine-learned potential, ±2 kJ/mol)

CCOC1CC1OC(=O)c1cnc(OC2CC2)nn1

| bond | radicals formed | bond dissociation enthalpy (kJ/mol) |
| --- | --- | --- |
| C-C | [CH3] (methyl radical) + [CH2]OC1CC1OC(=O)c1cnc(OC2CC2)nn1 | 370.2 |
| C-O | CC[O] + O=C(OC1[CH]C1)c1cnc(OC2CC2)nn1 | 398.7 |
| C-O | CCOC1[CH]C1 + [O]C(=O)c1cnc(OC2CC2)nn1 | 413.5 |
| C-C | CCOC1CC1O[C]=O + [c]1cnc(OC2CC2)nn1 | 430.0 |
| C-O | CCOC1CC1OC(=O)c1cn[c]nn1 + [O]C1CC1 | 402.4 |
| C-O | CCOC1CC1OC(=O)c1cnc([O])nn1 + [CH]1CC1 | 335.4 |
| C-H | [CH2]COC1CC1OC(=O)c1cnc(OC2CC2)nn1 + [H] (hydrogen atom) | 429.5 |
| C-H | C[CH]OC1CC1OC(=O)c1cnc(OC2CC2)nn1 + [H] (hydrogen atom) | 403.8 |
| C-H | CCO[C]1CC1OC(=O)c1cnc(OC2CC2)nn1 + [H] (hydrogen atom) | 430.6 |
| C-H | CCOC1[CH]C1OC(=O)c1cnc(OC2CC2)nn1 + [H] (hydrogen atom) | 461.8 |
| C-H | CCOC1C[C]1OC(=O)c1cnc(OC2CC2)nn1 + [H] (hydrogen atom) | 452.8 |
| C-H | CCOC1CC1OC(=O)c1[c]nc(OC2CC2)nn1 + [H] (hydrogen atom) | 448.3 |
| C-H | CCOC1CC1OC(=O)c1cnc(O[C]2CC2)nn1 + [H] (hydrogen atom) | 448.6 |
| C-H | CCOC1CC1OC(=O)c1cnc(OC2[CH]C2)nn1 + [H] (hydrogen atom) | 457.3 |

COC(=O)c1cncc(OC)c1

| bond | radicals formed | bond dissociation enthalpy (kJ/mol) |
| --- | --- | --- |
| C-O | [CH3] (methyl radical) + COc1cncc(C([O])=O)c1 | 371.0 |
| C-O | C[O] (methoxy radical) + COc1cncc([C]=O)c1 | 422.4 |
| C-C | CO[C]=O + COc1c[c]cnc1 | 450.2 |
| C-O | COC(=O)c1c[c]cnc1 + C[O] (methoxy radical) | 428.1 |
| C-O | COC(=O)c1cncc([O])c1 + [CH3] (methyl radical) | 283.0 |
| C-H | [CH2]OC(=O)c1cncc(OC)c1 + [H] (hydrogen atom) | 415.6 |
| C-H | COC(=O)c1[c]ncc(OC)c1 + [H] (hydrogen atom) | 458.0 |
| C-H | COC(=O)c1cn[c]c(OC)c1 + [H] (hydrogen atom) | 445.4 |
| C-H | [CH2]Oc1cncc(C(=O)OC)c1 + [H] (hydrogen atom) | 411.7 |
| C-H | COC(=O)c1[c]c(OC)cnc1 + [H] (hydrogen atom) | 476.5 |

CN(C)c1ccc(C(=O)O)cc1

| bond | radicals formed | bond dissociation enthalpy (kJ/mol) |
| --- | --- | --- |
| C-N | [CH3] (methyl radical) + C[N]c1ccc(C(=O)O)cc1 | 299.3 |
| C-N | C[N]C + O=C(O)c1cc[c]cc1 | 404.0 |
| C-C | CN(C)c1cc[c]cc1 + O=[C]O | 460.6 |
| C-O | CN(C)c1ccc([C]=O)cc1 + [OH] (hydroxyl radical) | 456.0 |
| C-H | [CH2]N(C)c1ccc(C(=O)O)cc1 + [H] (hydrogen atom) | 378.0 |
| C-H | CN(C)c1[c]cc(C(=O)O)cc1 + [H] (hydrogen atom) | 466.9 |
| C-H | CN(C)c1c[c]c(C(=O)O)cc1 + [H] (hydrogen atom) | 474.2 |
| O-H | CN(C)c1ccc(C([O])=O)cc1 + [H] (hydrogen atom) | 454.9 |

O=[N+]([O-])c1ccc(COS(=O)(=O)O)cc1

| bond | radicals formed | bond dissociation enthalpy (kJ/mol) |
| --- | --- | --- |
| C-C | O=[N+]([O-])c1cc[c]cc1 + [CH2]OS(=O)(=O)O | 434.2 |
| C-O | [CH2]c1ccc([N+](=O)[O-])cc1 + [O]S(=O)(=O)O | 315.9 |
| O-S | [O]Cc1ccc([N+](=O)[O-])cc1 + O=[S](=O)O | 349.8 |
| O-S | O=[N+]([O-])c1ccc(CO[S](=O)=O)cc1 + [OH] (hydroxyl radical) | 388.6 |
| C-H | O=[N+]([O-])c1[c]cc(COS(=O)(=O)O)cc1 + [H] (hydrogen atom) | 484.5 |
| C-H | O=[N+]([O-])c1c[c]c(COS(=O)(=O)O)cc1 + [H] (hydrogen atom) | 476.3 |
| C-H | O=[N+]([O-])c1ccc([CH]OS(=O)(=O)O)cc1 + [H] (hydrogen atom) | 367.8 |
| O-H | [O]S(=O)(=O)OCc1ccc([N+](=O)[O-])cc1 + [H] (hydrogen atom) | 461.2 |
| C-N | O=[N+][O-] + O=S(=O)(O)OCc1cc[c]cc1 | 301.5 |

CC(=O)OCC(=O)Cc1ccc(F)cc1

| bond | radicals formed | bond dissociation enthalpy (kJ/mol) |
| --- | --- | --- |
| C-C | [CH3] (methyl radical) + O=[C]OCC(=O)Cc1ccc(F)cc1 | 403.0 |
| C-O | C[C]=O (acetyl radical) + [O]CC(=O)Cc1ccc(F)cc1 | 413.2 |
| C-O | CC([O])=O + [CH2]C(=O)Cc1ccc(F)cc1 | 342.3 |
| C-C | [CH2]OC(C)=O + O=[C]Cc1ccc(F)cc1 | 345.4 |
| C-C | CC(=O)OC[C]=O + [CH2]c1ccc(F)cc1 | 303.5 |
| C-C | [CH2]C(=O)COC(C)=O + Fc1cc[c]cc1 | 409.9 |
| C-F | CC(=O)OCC(=O)Cc1cc[c]cc1 + [F] (fluorine atom) | 529.5 |
| C-H | [CH2]C(=O)OCC(=O)Cc1ccc(F)cc1 + [H] (hydrogen atom) | 413.5 |
| C-H | CC(=O)O[CH]C(=O)Cc1ccc(F)cc1 + [H] (hydrogen atom) | 379.3 |
| C-H | CC(=O)OCC(=O)[CH]c1ccc(F)cc1 + [H] (hydrogen atom) | 349.3 |
| C-H | CC(=O)OCC(=O)Cc1[c]cc(F)cc1 + [H] (hydrogen atom) | 472.3 |
| C-H | CC(=O)OCC(=O)Cc1c[c]c(F)cc1 + [H] (hydrogen atom) | 482.1 |

N#CC(COc1ccccc1)C(=O)O

| bond | radicals formed | bond dissociation enthalpy (kJ/mol) |
| --- | --- | --- |
| C-C | [C]#N + O=C(O)[CH]COc1ccccc1 | 456.8 |
| C-C | N#C[CH]C(=O)O + [CH2]Oc1ccccc1 | 319.2 |
| C-O | [CH2]C(C#N)C(=O)O + [O]c1ccccc1 (phenoxy radical) | 281.1 |
| C-O | N#CC(C[O])C(=O)O + [c]1ccccc1 (phenyl radical) | 425.6 |
| C-C | N#C[CH]COc1ccccc1 + O=[C]O | 336.9 |
| C-O | N#CC([C]=O)COc1ccccc1 + [OH] (hydroxyl radical) | 461.7 |
| C-H | N#C[C](COc1ccccc1)C(=O)O + [H] (hydrogen atom) | 369.1 |
| C-H | N#CC([CH]Oc1ccccc1)C(=O)O + [H] (hydrogen atom) | 408.3 |
| C-H | N#CC(COc1[c]cccc1)C(=O)O + [H] (hydrogen atom) | 471.1 |
| C-H | N#CC(COc1c[c]ccc1)C(=O)O + [H] (hydrogen atom) | 471.9 |
| C-H | N#CC(COc1cc[c]cc1)C(=O)O + [H] (hydrogen atom) | 476.1 |
| O-H | N#CC(COc1ccccc1)C([O])=O + [H] (hydrogen atom) | 465.7 |